Calculated geometry and vibrations (gas phase, Å, at the energy minimum)

**N#CCC[C@H](CN)C(F)F, C6H10F2N2**

Harmonic vibrations (cm^-1): 54, 70, 109, 149, 164, 192, 211, 262, 288, 339, 366, 436, 485, 551, 578, 628, 799, 852, 887, 910, 918, 1003, 1035, 1080, 1107, 1116, 1131, 1159, 1201, 1242, 1268, 1298, 1347, 1364, 1374, 1396, 1403, 1426, 1449, 1479, 1503, 1515, 1677, 2294, 3028, 3040, 3060, 3064, 3106, 3110, 3118, 3126, 3521, 3605
Zero-point energy: 102.8 kcal/mol
Entropy at 298.15 K (vibrations below 60 cm^-1 counted as 60): 427.6 J/(mol K)
Rotational constants (GHz): 2.336, 0.791, 0.646

20
N#CCC[C@H](CN)C(F)F
N 0.19 -0.37 -3.21
C 0.71 -0.77 -2.26
C 1.36 -1.21 -1.03
C 1.20 -0.21 0.13
C -0.16 -0.26 0.82
C -1.34 0.06 -0.09
N -1.19 1.39 -0.70
C -0.15 0.69 2.00
F 0.88 0.39 2.84
F -1.30 0.54 2.71
H 2.42 -1.35 -1.25
H 0.96 -2.19 -0.75
H 1.39 0.80 -0.24
H 1.98 -0.43 0.86
H -0.31 -1.27 1.24
H -1.46 -0.73 -0.83
H -2.24 0.06 0.52
H -0.77 1.31 -1.62
H -2.10 1.81 -0.83
H -0.06 1.73 1.70

**N#CCC[C@H](CN)c1ccc(N)cc1, C11H15N3**

Harmonic vibrations (cm^-1): 30, 39, 65, 73, 132, 163, 167, 191, 240, 280, 284, 335, 360, 372, 383, 417, 422, 483, 531, 550, 590, 622, 651, 707, 745, 814, 833, 840, 847, 869, 882, 922, 954, 974, 1007, 1019, 1032, 1078, 1087, 1102, 1125, 1145, 1170, 1199, 1201, 1228, 1258, 1307, 1318, 1323, 1355, 1362, 1386, 1386, 1391, 1411, 1473, 1477, 1488, 1501, 1559, 1631, 1657, 1667, 1675, 2294, 3022, 3032, 3040, 3063, 3077, 3088, 3113, 3161, 3167, 3179, 3184, 3493, 3568, 3577, 3671
Zero-point energy: 155.1 kcal/mol
Entropy at 298.15 K (vibrations below 60 cm^-1 counted as 60): 494.4 J/(mol K)
Rotational constants (GHz): 0.885, 0.472, 0.376

29
N#CCC[C@H](CN)c1ccc(N)cc1
N -2.65 3.10 -0.45
C -1.54 2.88 -0.70
C -0.13 2.58 -0.97
C 0.63 2.22 0.31
C 0.04 1.01 1.04
C 0.82 0.75 2.33
N 0.32 -0.34 3.16
C -0.02 -0.21 0.15
C -1.24 -0.76 -0.23
C -1.30 -1.88 -1.06
C -0.13 -2.47 -1.53
N -0.18 -3.63 -2.31
C 1.10 -1.92 -1.16
C 1.15 -0.81 -0.33
H -0.10 1.75 -1.68
H 0.31 3.45 -1.46
H 1.66 2.01 0.03
H 0.63 3.08 0.98
H -0.99 1.26 1.32
H 1.86 0.53 2.08
H 0.83 1.66 2.93
H 0.27 -1.19 2.62
H -0.62 -0.13 3.47
H -2.16 -0.31 0.11
H -2.26 -2.29 -1.34
H 0.62 -3.77 -2.90
H -1.04 -3.75 -2.82
H 2.01 -2.38 -1.51
H 2.11 -0.41 -0.06

**N#Cc1ccc([C@H](CN)C[C@H]2CO2)cc1, C12H14N2O**

Harmonic vibrations (cm^-1): 27, 38, 58, 72, 116, 127, 133, 170, 215, 243, 282, 300, 344, 392, 408, 451, 463, 502, 544, 553, 596, 652, 667, 749, 790, 806, 850, 855, 857, 877, 893, 954, 966, 977, 992, 1036, 1039, 1069, 1099, 1120, 1126, 1137, 1164, 1169, 1182, 1199, 1221, 1232, 1241, 1285, 1298, 1314, 1334, 1359, 1384, 1388, 1406, 1449, 1458, 1478, 1499, 1536, 1547, 1610, 1658, 1666, 2280, 3027, 3034, 3043, 3079, 3086, 3113, 3133, 3181, 3185, 3208, 3208, 3209, 3499, 3584
Zero-point energy: 150.8 kcal/mol
Entropy at 298.15 K (vibrations below 60 cm^-1 counted as 60): 504.5 J/(mol K)
Rotational constants (GHz): 0.875, 0.355, 0.286

29
N#Cc1ccc([C@H](CN)C[C@H]2CO2)cc1
N 2.45 4.22 3.07
C 2.04 3.37 2.40
C 1.52 2.32 1.58
C 1.83 0.99 1.87
C 1.32 -0.03 1.07
C 0.50 0.26 -0.02
C -0.06 -0.85 -0.88
C 0.33 -0.70 -2.35
N 1.76 -0.65 -2.64
C -1.58 -0.95 -0.74
C -2.00 -1.21 0.68
C -3.04 -2.19 1.01
O -1.65 -2.51 1.18
C 0.21 1.60 -0.31
C 0.71 2.62 0.48
H 2.45 0.76 2.72
H 1.54 -1.06 1.31
H 0.36 -1.79 -0.51
H -0.13 0.21 -2.75
H -0.10 -1.53 -2.91
H 2.19 0.12 -2.14
H 2.21 -1.49 -2.32
H -2.05 -0.02 -1.08
H -1.94 -1.76 -1.37
H -1.81 -0.42 1.39
H -3.60 -2.08 1.93
H -3.53 -2.72 0.21
H -0.42 1.85 -1.15
H 0.48 3.65 0.26

**N#Cc1ccc([C@H](CN)C[C@@H]2CO2)cc1, C12H14N2O**

Harmonic vibrations (cm^-1): 22, 43, 68, 105, 118, 133, 172, 180, 227, 257, 285, 295, 326, 393, 407, 421, 484, 504, 548, 560, 618, 658, 717, 752, 776, 807, 854, 857, 869, 884, 891, 955, 958, 978, 992, 1017, 1040, 1071, 1101, 1107, 1131, 1159, 1168, 1178, 1186, 1202, 1215, 1227, 1257, 1290, 1306, 1315, 1333, 1348, 1371, 1381, 1427, 1450, 1456, 1484, 1507, 1535, 1547, 1607, 1659, 1666, 2280, 3020, 3036, 3048, 3083, 3091, 3114, 3137, 3178, 3197, 3207, 3210, 3211, 3504, 3590
Zero-point energy: 151.2 kcal/mol
Entropy at 298.15 K (vibrations below 60 cm^-1 counted as 60): 496.1 J/(mol K)
Rotational constants (GHz): 1.293, 0.292, 0.272

29
N#Cc1ccc([C@H](CN)C[C@@H]2CO2)cc1
N 4.57 -1.65 3.63
C 3.78 -1.22 2.89
C 2.81 -0.69 1.98
C 1.49 -0.50 2.39
C 0.56 0.01 1.51
C 0.91 0.35 0.20
C -0.08 0.87 -0.81
C -1.14 1.80 -0.20
N -2.03 2.30 -1.24
C -0.71 -0.29 -1.60
C -1.64 -1.15 -0.80
C -2.80 -1.79 -1.42
O -2.97 -0.62 -0.60
C 2.24 0.17 -0.19
C 3.19 -0.34 0.68
H 1.21 -0.77 3.40
H -0.46 0.14 1.85
H 0.47 1.47 -1.54
H -0.62 2.64 0.26
H -1.68 1.28 0.59
H -2.48 3.15 -0.93
H -2.77 1.62 -1.39
H 0.08 -0.91 -2.01
H -1.27 0.13 -2.45
H -1.23 -1.62 0.09
H -3.21 -2.70 -0.99
H -2.99 -1.63 -2.47
H 2.54 0.44 -1.20
H 4.21 -0.48 0.37